Conformers of C#CC(CC)(OC)OC, calculated (isolated molecules, atoms numbered as in the SMILES, hydrogens last, from a machine-learned potential, ±0.1 kcal/mol):

conformer  shape                                                 ΔE (kcal/mol)
1          C2-C3-C4-C5 -64°; C2-C3-O6-C7 56°; C2-C3-O8-C9 179°   0.00
2          C2-C3-C4-C5 176°; C2-C3-O6-C7 -61°; C2-C3-O8-C9 -60°  1.02
3          C2-C3-C4-C5 62°; C2-C3-O6-C7 60°; C2-C3-O8-C9 56°     1.20
4          C2-C3-C4-C5 179°; C2-C3-O6-C7 19°; C2-C3-O8-C9 -66°   2.63